Computed binding of pairs of molecules (isolated molecules, best geometry found, against the relaxed molecules far apart, ±0.4 kJ/mol)

| pair | interaction energy (kJ/mol) | closest contact |
| --- | --- | --- |
| C#CCCl with furan (c1ccoc1) | -14.9 | H···O 2.63 Å |